Computed acidities (isolated molecules, 298.15 K, machine-learned potential, ±2 kJ/mol)

COC(=O)CC(O)CNC(C)=O:

| ion formed | atom | deprotonation enthalpy (kJ/mol) |
| --- | --- | --- |
| COC(=O)CC(O)C[N-]C(C)=O | N | 1465.3 |
| COC(=O)[CH-]C(O)CNC(C)=O | C | 1494.5 |
| COC(=O)CC([O-])CNC(C)=O | O | 1495.0 |
| [CH2-]C(=O)NCC(O)CC(=O)OC | C | 1528.1 |

COC(=O)CC(O)CON=O:

| ion formed | atom | deprotonation enthalpy (kJ/mol) |
| --- | --- | --- |
| COC(=O)[CH-]C(O)CON=O | C | 1488.0 |
| COC(=O)CC([O-])CON=O | O | 1507.3 |

COC(=O)CC(O)CS(C)(=O)=O:

| ion formed | atom | deprotonation enthalpy (kJ/mol) |
| --- | --- | --- |
| COC(=O)[CH-]C(O)CS(C)(=O)=O | C | 1469.5 |
| COC(=O)CC([O-])CS(C)(=O)=O | O | 1475.8 |
| COC(=O)CC(O)[CH-]S(C)(=O)=O | C | 1499.1 |
| [CH2-]S(=O)(=O)CC(O)CC(=O)OC | C | 1501.0 |